**Calculated geometry and vibrations (isolated molecules, Å, at the energy minimum)**

**CC(=O)OCSSCc1ccc([N+](=O)[O-])cc1, C10H11NO4S2**

Harmonic vibrations (cm^-1): 22, 34, 38, 54, 68, 69, 79, 102, 117, 150, 197, 231, 234, 313, 321, 347, 350, 401, 418, 465, 498, 521, 531, 600, 635, 641, 663, 690, 713, 727, 773, 817, 834, 849, 866, 873, 900, 960, 985, 995, 1014, 1035, 1057, 1068, 1117, 1134, 1161, 1198, 1229, 1250, 1267, 1302, 1333, 1349, 1352, 1385, 1406, 1446, 1458, 1472, 1479, 1487, 1535, 1583, 1650, 1656, 1801, 3054, 3069, 3089, 3121, 3147, 3175, 3178, 3186, 3193, 3230, 3235
Zero-point energy: 5.578 eV
Entropy at 298.15 K (vibrations below 60 cm^-1 counted as 60): 567.6 J/(mol K)
Rotational constants (GHz): 0.574, 0.305, 0.230

28
CC(=O)OCSSCc1ccc([N+](=O)[O-])cc1 C10H11NO4S2
C -2.1459 1.1025 -1.6733
C -2.4007 0.8114 -0.2276
O -3.1086 1.4508 0.5057
O -1.7182 -0.2816 0.1919
C -1.9982 -0.6550 1.5354
S -1.2776 0.4313 2.8004
S 0.2516 -0.6879 3.5388
C 1.7236 -0.0895 2.6371
C 1.5885 -0.1722 1.1513
C 1.5045 -1.4093 0.5082
C 1.3339 -1.4840 -0.8641
C 1.2485 -0.3006 -1.5840
N 1.0236 -0.3667 -3.0310
O 0.8470 0.6881 -3.6255
O 1.0124 -1.4706 -3.5550
C 1.3446 0.9414 -0.9811
C 1.5103 0.9958 0.3963
H -2.0209 0.1842 -2.2402
H -1.2278 1.6811 -1.7627
H -2.9688 1.6899 -2.0657
H -1.5782 -1.6456 1.6693
H -3.0732 -0.6471 1.6962
H 1.9356 0.9290 2.9542
H 2.5205 -0.7389 3.0040
H 1.5559 -2.3188 1.0920
H 1.2581 -2.4285 -1.3788
H 1.2853 1.8353 -1.5817
H 1.5741 1.9555 0.8901

**CC(=O)CC(=O)C(=O)Cc1ccc(C#N)cc1, C13H11NO3**

Harmonic vibrations (cm^-1): 16, 28, 33, 40, 62, 83, 114, 131, 141, 145, 214, 253, 305, 323, 377, 381, 406, 421, 455, 482, 526, 540, 549, 559, 595, 655, 683, 707, 740, 774, 833, 839, 852, 855, 898, 944, 975, 989, 991, 1020, 1042, 1081, 1130, 1166, 1198, 1200, 1211, 1219, 1227, 1298, 1312, 1325, 1342, 1353, 1401, 1437, 1446, 1471, 1473, 1485, 1547, 1615, 1659, 1762, 1766, 1781, 2280, 3044, 3066, 3078, 3116, 3124, 3143, 3168, 3184, 3193, 3211, 3212
Zero-point energy: 5.747 eV
Entropy at 298.15 K (vibrations below 60 cm^-1 counted as 60): 547.5 J/(mol K)
Rotational constants (GHz): 0.769, 0.299, 0.262

28
CC(=O)CC(=O)C(=O)Cc1ccc(C#N)cc1 C13H11NO3
C -2.6580 -0.7895 2.7339
C -1.3993 -0.8504 1.9208
O -1.3825 -0.7097 0.7179
C -0.1025 -1.0992 2.6733
C 1.0608 -0.6632 1.8222
O 1.9511 -1.3907 1.4541
C 1.0818 0.8293 1.4607
O 0.4106 1.5980 2.1104
C 1.9443 1.2335 0.2924
C 1.2352 0.8431 -0.9833
C 1.6163 -0.2917 -1.6950
C 0.9335 -0.6644 -2.8438
C -0.1474 0.1002 -3.2831
C -0.8565 -0.2794 -4.4709
N -1.4270 -0.5826 -5.4323
C -0.5418 1.2344 -2.5709
C 0.1492 1.5976 -1.4265
H -2.6420 0.1273 3.3252
H -3.5242 -0.7874 2.0803
H -2.7075 -1.6260 3.4304
H -0.1076 -0.5493 3.6148
H -0.0064 -2.1633 2.8876
H 2.9023 0.7212 0.3574
H 2.0901 2.3101 0.3445
H 2.4438 -0.8910 -1.3411
H 1.2291 -1.5424 -3.3990
H -1.3841 1.8163 -2.9147
H -0.1612 2.4692 -0.8654